# Conformers, calculated (gas phase, atoms numbered as in the SMILES, hydrogens last, ±0.1 kcal/mol)

## C#CC/C=C/N[C@@H](C=C)C(C)C

conformer	shape	ΔE (kcal/mol)
1	C2-C3-C4-C5 -3°; C4-C5-N6-C7 -151°; C5-N6-C7-C8 79°; N6-C7-C8-C9 -3°; N6-C7-C10-C11 65°	0.00
2	C2-C3-C4-C5 123°; C4-C5-N6-C7 8°; C5-N6-C7-C8 74°; N6-C7-C8-C9 3°; N6-C7-C10-C11 -59°	0.14
3	C2-C3-C4-C5 -122°; C4-C5-N6-C7 -150°; C5-N6-C7-C8 76°; N6-C7-C8-C9 -2°; N6-C7-C10-C11 -59°	0.26
4	C2-C3-C4-C5 119°; C4-C5-N6-C7 -150°; C5-N6-C7-C8 77°; N6-C7-C8-C9 -2°; N6-C7-C10-C11 -59°	0.44
5	C2-C3-C4-C5 -117°; C4-C5-N6-C7 8°; C5-N6-C7-C8 71°; N6-C7-C8-C9 10°; N6-C7-C10-C11 -174°	0.83

## C#CC/C=C/N[C@@H](C=C)Oc1ccccc1

conformer	shape	ΔE (kcal/mol)
1	C2-C3-C4-C5 117°; C4-C5-N6-C7 -8°; C5-N6-C7-C8 172°; N6-C7-C8-C9 122°; N6-C7-O10-C11 144°	0.00
2	C2-C3-C4-C5 6°; C4-C5-N6-C7 145°; C5-N6-C7-C8 175°; N6-C7-C8-C9 128°; N6-C7-O10-C11 104°	0.88
3	C2-C3-C4-C5 3°; C4-C5-N6-C7 11°; C5-N6-C7-C8 83°; N6-C7-C8-C9 126°; N6-C7-O10-C11 75°	1.56
4	C2-C3-C4-C5 122°; C4-C5-N6-C7 2°; C5-N6-C7-C8 89°; N6-C7-C8-C9 -13°; N6-C7-O10-C11 73°	1.72
5	C2-C3-C4-C5 -2°; C4-C5-N6-C7 -20°; C5-N6-C7-C8 101°; N6-C7-C8-C9 -118°; N6-C7-O10-C11 75°	1.89